**Electron affinities of radicals (calculated, gas phase, 298.15 K, from a machine-learned potential, ±1.9 kJ/mol)**

radical,anion,electron affinity (kJ/mol)
CC(C[O])O[N+](=O)[O-],CC(C[O-])O[N+](=O)[O-],243